## Conformers (calculated, gas phase, atoms numbered as in the SMILES, hydrogens last, from a machine-learned potential, ±0.1 kcal/mol)

### C[P@@H]CCO

| conformer | shape | ΔE (kcal/mol) |
| --- | --- | --- |
| 1 | C1-P2-C3-C4 -86°; P2-C3-C4-O5 -64°; C3-C4-O5-H14 53° | 0.00 |
| 2 | C1-P2-C3-C4 -178°; P2-C3-C4-O5 63°; C3-C4-O5-H14 -54° | 0.04 |
| 3 | C1-P2-C3-C4 60°; P2-C3-C4-O5 -177°; C3-C4-O5-H14 -61° | 0.53 |
| 4 | C1-P2-C3-C4 59°; P2-C3-C4-O5 176°; C3-C4-O5-H14 64° | 0.77 |
| 5 | C1-P2-C3-C4 174°; P2-C3-C4-O5 179°; C3-C4-O5-H14 -180° | 0.77 |

### CC(C)[C@@H]1CCC(=O)[C@@H](CO)C1

| conformer | shape | ΔE (kcal/mol) |
| --- | --- | --- |
| 1 | C1-C2-C4-C5 179°; C7-C9-C10-O11 62°; C9-C10-O11-H28 -66°; hydrogen bond O11-H···O8 2.14 Å | 0.00 |
| 2 | C1-C2-C4-C5 -58°; C7-C9-C10-O11 -62°; C9-C10-O11-H28 67°; hydrogen bond O11-H···O8 2.16 Å | 0.05 |
| 3 | C1-C2-C4-C5 -162°; C7-C9-C10-O11 -64°; C9-C10-O11-H28 62°; hydrogen bond O11-H···O8 2.08 Å | 0.23 |
| 4 | C1-C2-C4-C5 -57°; C7-C9-C10-O11 -64°; C9-C10-O11-H28 62°; hydrogen bond O11-H···O8 2.08 Å | 0.25 |
| 5 | C1-C2-C4-C5 72°; C7-C9-C10-O11 59°; C9-C10-O11-H28 -71°; hydrogen bond O11-H···O8 2.22 Å | 0.76 |

### C[C@@H](S)CC[N+](=O)[O-]

| conformer | shape | ΔE (kcal/mol) |
| --- | --- | --- |
| 1 | C1-C2-S3-H13 -161°; C1-C2-C4-C5 -179°; C2-C4-C5-N6 -58°; C4-C5-N6-O7 -75° | 0.00 |
| 2 | C1-C2-S3-H13 -67°; C1-C2-C4-C5 172°; C2-C4-C5-N6 -64°; C4-C5-N6-O7 152° | 1.12 |
| 3 | C1-C2-S3-H13 60°; C1-C2-C4-C5 175°; C2-C4-C5-N6 -177°; C4-C5-N6-O7 93° | 1.22 |
| 4 | C1-C2-S3-H13 -178°; C1-C2-C4-C5 60°; C2-C4-C5-N6 57°; C4-C5-N6-O7 -113° | 1.29 |
| 5 | C1-C2-S3-H13 -58°; C1-C2-C4-C5 59°; C2-C4-C5-N6 59°; C4-C5-N6-O7 -111° | 1.65 |